## Electron affinities of radicals, computed (gas phase, 298.15 K, ±0.02 eV)

radical: anion | electron affinity (eV)
- CCOC1CCCC[N]1: CCOC1CCCC[N-]1 | 1.120
- CSCC([NH])CC#N: CSCC([NH-])CC#N | 1.765
- CSCC(N)[CH]C#N: CSCC(N)[CH-]C#N | 1.803
- [CH2]C(=O)OCCCOC(C)=O: [CH2-]C(=O)OCCCOC(C)=O | 1.976
- [CH2]C(=O)NCNC(=O)Cc1ccc(F)cc1: [CH2-]C(=O)NCNC(=O)Cc1ccc(F)cc1 | 2.166
- [CH2]C(=O)C=C=CCF: [CH2-]C(=O)C=C=CCF | 2.181
- CC(=O)NCNC(=O)[CH]c1ccc(F)cc1: CC(=O)NCNC(=O)[CH-]c1ccc(F)cc1 | 2.307
- CC(C)C1OC2=C(C=N[N]2)S1: CC(C)C1Oc2[n-]ncc2S1 | 2.545
- CC(=O)[N]CNC(=O)Cc1ccc(F)cc1: CC(=O)[N-]CNC(=O)Cc1ccc(F)cc1 | 3.241
- CC(=O)NC[N]C(=O)Cc1ccc(F)cc1: CC(=O)NC[N-]C(=O)Cc1ccc(F)cc1 | 3.363
- N#CC(=O)C1=N[N]C=N1: N#CC(=O)c1nc[n-]n1 | 4.645